Calculated bonds broken and formed (isolated molecules, 298.15 K, bond dissociation enthalpies in kJ/mol, ±2 kJ/mol):

C=NOC(=O)CC + OO -> CCO + C=NOC(=O)O: ΔH -263.3 kJ/mol
  broken: C-C in C=NOC(=O)CC 382.3, O-O in OO 209.5
  formed: C-O in CCO 392.7, C-O in C=NOC(=O)O 462.4